Proton affinities of CC(C)C1CC(S(C)(=O)=O)CCC1[N+](=O)[O-] (computed, isolated molecules, 298.15 K, ±0.03 eV)

ion formed,atom,proton affinity (eV)
CC(C)C1CC(S(C)(=O)=[OH+])CCC1[N+](=O)[O-],O,8.620